**Calculated isomers of C15H22ClNO2 (isolated molecules, 298.15 K, from a machine-learned potential, ±3 kJ/mol)**

isomer,enthalpy above the lowest of these (kJ/mol)
CCO[C@@]1(C(C)C)CCC[C@H]1C(=O)n1ccc(Cl)c1,0
Cl[C@@H](O[C@]12CCCC[C@H]1CCCCO2)n1cccc1,1